Conformers, computed (gas phase, atoms numbered as in the SMILES, hydrogens last, from a machine-learned potential, ±0.4 kJ/mol)

**CC(=O)N[C@@H]1CCNCS1**

conformer: shape | ΔE (kJ/mol)
1: C1-C2-N4-C5 178°; C2-N4-C5-C6 -95°; N4 on C5 equatorial | 0.00
2: C1-C2-N4-C5 14°; C2-N4-C5-C6 -158°; N4 on C5 equatorial | 5.50
3: C1-C2-N4-C5 -172°; C2-N4-C5-C6 -76°; N4 on C5 axial | 10.77
4: C1-C2-N4-C5 170°; C2-N4-C5-C6 55°; N4 on C5 equatorial | 11.50
5: C1-C2-N4-C5 -171°; C2-N4-C5-C6 -77° | 14.51

**Nc1ccc([C@@H]2CC[C@@H](c3ccco3)C2=O)cc1**

1: H19-N1-C2-C3 -27°; C4-C5-C6-C7 -107°; C8-C9-C10-C11 -124° | 0.00
2: H19-N1-C2-C3 157°; C4-C5-C6-C7 70°; C8-C9-C10-C11 131° | 0.42
3: H19-N1-C2-C3 156°; C4-C5-C6-C7 2°; C8-C9-C10-C11 127° | 1.22
4: H19-N1-C2-C3 27°; C4-C5-C6-C7 -178°; C8-C9-C10-C11 126° | 3.26
5: H19-N1-C2-C3 -28°; C4-C5-C6-C7 -179°; C8-C9-C10-C11 64° | 6.41